Calculated heats of reaction (isolated molecules, 298.15 K, ±0.03 eV):

reaction: reaction enthalpy (eV); ΔG (eV)
C#Cc1cc(S(C)(=O)=O)n[nH]1 + methane (C) ⇌ acetylene (C#C) + Cc1cc(S(C)(=O)=O)n[nH]1: 0.204; 0.176
C#Cc1cc(S(C)(=O)=O)n[nH]1 + nitric acid (O[N+](=O)[O-]) ⇌ C#Cc1[nH]nc(S(C)(=O)=O)c1[N+](=O)[O-] + water (O): -0.864; -0.786
C#Cc1cc(S(C)(=O)=O)n[nH]1 + chlorine (ClCl) ⇌ C#Cc1[nH]nc(S(C)(=O)=O)c1Cl + hydrogen chloride (Cl): -1.014; -0.990
C#Cc1cc(S(C)(=O)=O)n[nH]1 + chlorine (ClCl) ⇌ C#Cc1cc(S(=O)(=O)CCl)n[nH]1 + hydrogen chloride (Cl): -1.027; -0.997
C#Cc1cc(S(C)(=O)=O)n[nH]1 + hydrogen ([H][H]) ⇌ C=Cc1cc(S(C)(=O)=O)n[nH]1: -1.882; -1.502
C#Cc1cc(S)n[nH]1 + chlorine (ClCl) ⇌ C#Cc1[nH]nc(S)c1Cl + hydrogen chloride (Cl): -1.117; -1.101
C#Cc1cc(S)n[nH]1 + methane (C) ⇌ acetylene (C#C) + Cc1cc(S)n[nH]1: 0.267; 0.236
C#Cc1cc(S)n[nH]1 + hydrogen ([H][H]) ⇌ C=Cc1cc(S)n[nH]1: -1.835; -1.460
C#Cc1cc(S)n[nH]1 + nitric acid (O[N+](=O)[O-]) ⇌ C#Cc1[nH]nc(S)c1[N+](=O)[O-] + water (O): -1.108; -1.026